Bond dissociation enthalpy by substituent (calculated, isolated molecules, 298.15 K, ±2 kJ/mol)

| substituent | molecule | product | bond dissociation enthalpy (kJ/mol) |
| --- | --- | --- | --- |
| formyl | O=Cc1ccc(OP(=O)(O)O)o1 | O=Cc1c[c]c(OP(=O)(O)O)o1 + [H] | 511 |
| vinyl | C=Cc1ccc(OP(=O)(O)O)o1 | C=Cc1c[c]c(OP(=O)(O)O)o1 + [H] | 512 |
| hydroxymethyl | O=P(O)(O)Oc1ccc(CO)o1 | O=P(O)(O)Oc1[c]cc(CO)o1 + [H] | 510 |
| H | 2-phosphonooxyfuran, O=P(O)(O)Oc1ccco1 | O=P(O)(O)Oc1[c]cco1 + [H] | 512 |
| ethyl | CCc1ccc(OP(=O)(O)O)o1 | CCc1c[c]c(OP(=O)(O)O)o1 + [H] | 511 |
| methylthio | CSc1ccc(OP(=O)(O)O)o1 | CSc1c[c]c(OP(=O)(O)O)o1 + [H] | 509 |
| trifluoromethyl | O=P(O)(O)Oc1ccc(C(F)(F)F)o1 | O=P(O)(O)Oc1[c]cc(C(F)(F)F)o1 + [H] | 514 |
| cyano | N#Cc1ccc(OP(=O)(O)O)o1 | N#Cc1c[c]c(OP(=O)(O)O)o1 + [H] | 515 |

| substituent | molecule | product | bond dissociation enthalpy (kJ/mol) |
| --- | --- | --- | --- |
| H | O=C(NC[N+](=O)[O-])c1ccccc1 | O=C([N]C[N+](=O)[O-])c1ccccc1 + [H] | 459 |
| ethynyl | C#CC(NC(=O)c1ccccc1)[N+](=O)[O-] | C#CC([N]C(=O)c1ccccc1)[N+](=O)[O-] + [H] | 466 |
| methylsulfonyl | CS(=O)(=O)C(NC(=O)c1ccccc1)[N+](=O)[O-] | CS(=O)(=O)C([N]C(=O)c1ccccc1)[N+](=O)[O-] + [H] | 455 |
| methylthio | CSC(NC(=O)c1ccccc1)[N+](=O)[O-] | CSC([N]C(=O)c1ccccc1)[N+](=O)[O-] + [H] | 450 |
| bromo | O=C(NC(Br)[N+](=O)[O-])c1ccccc1 | O=C([N]C(Br)[N+](=O)[O-])c1ccccc1 + [H] | 457 |
| vinyl | C=CC(NC(=O)c1ccccc1)[N+](=O)[O-] | C=CC([N]C(=O)c1ccccc1)[N+](=O)[O-] + [H] | 461 |
| methoxy | COC(NC(=O)c1ccccc1)[N+](=O)[O-] | COC([N]C(=O)c1ccccc1)[N+](=O)[O-] + [H] | 456 |
| carboxy | O=C(NC(C(=O)O)[N+](=O)[O-])c1ccccc1 | O=C([N]C(C(=O)O)[N+](=O)[O-])c1ccccc1 + [H] | 466 |
| amino | NC(NC(=O)c1ccccc1)[N+](=O)[O-] | NC([N]C(=O)c1ccccc1)[N+](=O)[O-] + [H] | 456 |
| chloro | O=C(NC(Cl)[N+](=O)[O-])c1ccccc1 | O=C([N]C(Cl)[N+](=O)[O-])c1ccccc1 + [H] | 463 |
| tert-butyl | CC(C)(C)C(NC(=O)c1ccccc1)[N+](=O)[O-] | CC(C)(C)C([N]C(=O)c1ccccc1)[N+](=O)[O-] + [H] | 454 |
| acetoxy | CC(=O)OC(NC(=O)c1ccccc1)[N+](=O)[O-] | CC(=O)OC([N]C(=O)c1ccccc1)[N+](=O)[O-] + [H] | 460 |
| nitro | O=C(NC([N+](=O)[O-])[N+](=O)[O-])c1ccccc1 | O=C([N]C([N+](=O)[O-])[N+](=O)[O-])c1ccccc1 + [H] | 466 |
| fluoro | O=C(NC(F)[N+](=O)[O-])c1ccccc1 | O=C([N]C(F)[N+](=O)[O-])c1ccccc1 + [H] | 460 |
| aminomethyl | NCC(NC(=O)c1ccccc1)[N+](=O)[O-] | NCC([N]C(=O)c1ccccc1)[N+](=O)[O-] + [H] | 464 |
| formyl | O=CC(NC(=O)c1ccccc1)[N+](=O)[O-] | O=CC([N]C(=O)c1ccccc1)[N+](=O)[O-] + [H] | 460 |
| acetamido | CC(=O)NC(NC(=O)c1ccccc1)[N+](=O)[O-] | CC(=O)NC([N]C(=O)c1ccccc1)[N+](=O)[O-] + [H] | 458 |
| methoxycarbonyl | COC(=O)C(NC(=O)c1ccccc1)[N+](=O)[O-] | COC(=O)C([N]C(=O)c1ccccc1)[N+](=O)[O-] + [H] | 466 |
| acetyl | CC(=O)C(NC(=O)c1ccccc1)[N+](=O)[O-] | CC(=O)C([N]C(=O)c1ccccc1)[N+](=O)[O-] + [H] | 464 |
| hydroxymethyl | O=C(NC(CO)[N+](=O)[O-])c1ccccc1 | O=C([N]C(CO)[N+](=O)[O-])c1ccccc1 + [H] | 465 |
| trifluoromethyl | O=C(NC([N+](=O)[O-])C(F)(F)F)c1ccccc1 | O=C([N]C([N+](=O)[O-])C(F)(F)F)c1ccccc1 + [H] | 464 |
| isopropyl | CC(C)C(NC(=O)c1ccccc1)[N+](=O)[O-] | CC(C)C([N]C(=O)c1ccccc1)[N+](=O)[O-] + [H] | 458 |
| hydroxy | O=C(NC(O)[N+](=O)[O-])c1ccccc1 | O=C([N]C(O)[N+](=O)[O-])c1ccccc1 + [H] | 463 |
| mercapto | O=C(NC(S)[N+](=O)[O-])c1ccccc1 | O=C([N]C(S)[N+](=O)[O-])c1ccccc1 + [H] | 453 |
| carbamoyl | NC(=O)C(NC(=O)c1ccccc1)[N+](=O)[O-] | NC(=O)C([N]C(=O)c1ccccc1)[N+](=O)[O-] + [H] | 474 |
| dimethylamino | CN(C)C(NC(=O)c1ccccc1)[N+](=O)[O-] | CN(C)C([N]C(=O)c1ccccc1)[N+](=O)[O-] + [H] | 452 |
| ethyl | CCC(NC(=O)c1ccccc1)[N+](=O)[O-] | CCC([N]C(=O)c1ccccc1)[N+](=O)[O-] + [H] | 457 |
| cyclopropyl | O=C(NC(C1CC1)[N+](=O)[O-])c1ccccc1 | O=C([N]C(C1CC1)[N+](=O)[O-])c1ccccc1 + [H] | 456 |
| cyano | N#CC(NC(=O)c1ccccc1)[N+](=O)[O-] | N#CC([N]C(=O)c1ccccc1)[N+](=O)[O-] + [H] | 465 |
| methyl | CC(NC(=O)c1ccccc1)[N+](=O)[O-] | CC([N]C(=O)c1ccccc1)[N+](=O)[O-] + [H] | 460 |

| substituent | molecule | product | bond dissociation enthalpy (kJ/mol) |
| --- | --- | --- | --- |
| benzyl | O=Cc1ccc(Cc2ccccc2)cc1 | O=Cc1[c]cc(Cc2ccccc2)cc1 + [H] | 474 |
| H | benzaldehyde, O=Cc1ccccc1 | O=Cc1[c]cccc1 + [H] | 474 |
| methoxymethyl | COCc1ccc(C=O)cc1 | COCc1c[c]c(C=O)cc1 + [H] | 473 |
| cyclopropyl | O=Cc1ccc(C2CC2)cc1 | O=Cc1[c]cc(C2CC2)cc1 + [H] | 473 |
| 4-(trifluoromethyl)phenyl | O=Cc1ccc(-c2ccc(C(F)(F)F)cc2)cc1 | O=Cc1[c]cc(-c2ccc(C(F)(F)F)cc2)cc1 + [H] | 481 |
| carbamoyl | NC(=O)c1ccc(C=O)cc1 | NC(=O)c1c[c]c(C=O)cc1 + [H] | 475 |
| hydroxy | O=Cc1ccc(O)cc1 | O=Cc1[c]cc(O)cc1 + [H] | 474 |
| formyl | O=Cc1ccc(C=O)cc1 | O=Cc1[c]cc(C=O)cc1 + [H] | 475 |
| chloro | O=Cc1ccc(Cl)cc1 | O=Cc1[c]cc(Cl)cc1 + [H] | 475 |
| isopropyl | CC(C)c1ccc(C=O)cc1 | CC(C)c1c[c]c(C=O)cc1 + [H] | 473 |
| methoxycarbonyl | COC(=O)c1ccc(C=O)cc1 | COC(=O)c1c[c]c(C=O)cc1 + [H] | 475 |
| difluoromethyl | O=Cc1ccc(C(F)F)cc1 | O=Cc1[c]cc(C(F)F)cc1 + [H] | 483 |
| methoxy | COc1ccc(C=O)cc1 | COc1c[c]c(C=O)cc1 + [H] | 473 |
| bromo | O=Cc1ccc(Br)cc1 | O=Cc1[c]cc(Br)cc1 + [H] | 482 |